Reaction enthalpies from bond strengths (calculated, gas phase, 298.15 K, bond dissociation enthalpies in kJ/mol, from a machine-learned potential, ±2 kJ/mol)

C#CC(=O)C(=O)c1ccc(F)cc1 + O -> Oc1ccc(F)cc1 + C#CC(=O)C=O
Broken: C-C in C#CC(=O)C(=O)c1ccc(F)cc1 407.3, O-H in O 496.4
Formed: C-O in Oc1ccc(F)cc1 464.7, C-H in C#CC(=O)C=O 368.9
ΔH = 903.7 - 833.6 = 70.1 kJ/mol

Oc1ccc2nc(C(F)(F)F)[nH]c2c1 + Cl -> FC(F)(F)c1nc2ccc(Cl)cc2[nH]1 + O
Broken: C-O in Oc1ccc2nc(C(F)(F)F)[nH]c2c1 465.9, Cl-H in Cl 431.1
Formed: C-Cl in FC(F)(F)c1nc2ccc(Cl)cc2[nH]1 404.6, O-H in O 496.4
ΔH = 897.0 - 901.0 = -4.0 kJ/mol